**Bond dissociation enthalpy by substituent (calculated, gas phase, 298.15 K, ±2 kJ/mol)**

| substituent | molecule | product | bond dissociation enthalpy (kJ/mol) |
| --- | --- | --- | --- |
| isopropyl | C=CCNS(=O)(=O)c1cccc(C(C)C)c1 | C=C[CH]NS(=O)(=O)c1cccc(C(C)C)c1 + [H] | 337 |
| dimethylamino | C=CCNS(=O)(=O)c1cccc(N(C)C)c1 | C=C[CH]NS(=O)(=O)c1cccc(N(C)C)c1 + [H] | 338 |
| H | C=CCNS(=O)(=O)c1ccccc1 | C=C[CH]NS(=O)(=O)c1ccccc1 + [H] | 338 |
| methylthio | C=CCNS(=O)(=O)c1cccc(SC)c1 | C=C[CH]NS(=O)(=O)c1cccc(SC)c1 + [H] | 338 |
| amino | C=CCNS(=O)(=O)c1cccc(N)c1 | C=C[CH]NS(=O)(=O)c1cccc(N)c1 + [H] | 339 |
| trifluoromethyl | C=CCNS(=O)(=O)c1cccc(C(F)(F)F)c1 | C=C[CH]NS(=O)(=O)c1cccc(C(F)(F)F)c1 + [H] | 339 |
| fluoro | C=CCNS(=O)(=O)c1cccc(F)c1 | C=C[CH]NS(=O)(=O)c1cccc(F)c1 + [H] | 339 |
| nitro | C=CCNS(=O)(=O)c1cccc([N+](=O)[O-])c1 | C=C[CH]NS(=O)(=O)c1cccc([N+](=O)[O-])c1 + [H] | 339 |

| substituent | molecule | product | bond dissociation enthalpy (kJ/mol) |
| --- | --- | --- | --- |
| chloro | O=C(CCl)NCCl | O=[C]CCl + [NH]CCl | 408 |
| trifluoromethyl | O=C(CCl)NCC(F)(F)F | O=[C]CCl + [NH]CC(F)(F)F | 414 |
| methoxy | COCNC(=O)CCl | COC[NH] + O=[C]CCl | 414 |
| ethyl | CCCNC(=O)CCl | CCC[NH] + O=[C]CCl | 414 |
| amino | NCNC(=O)CCl | [NH]CN + O=[C]CCl | 414 |
| isopropyl | CC(C)CNC(=O)CCl | CC(C)C[NH] + O=[C]CCl | 415 |
| phenyl | O=C(CCl)NCc1ccccc1 | O=[C]CCl + [NH]Cc1ccccc1 | 416 |
| acetoxy | CC(=O)OCNC(=O)CCl | CC(=O)OC[NH] + O=[C]CCl | 419 |

| substituent | molecule | product | bond dissociation enthalpy (kJ/mol) |
| --- | --- | --- | --- |
| isopropyl | CC(C)c1ccccc1C(=O)O | CC(C)c1[c]cccc1C(=O)O + [H] | 467 |
| aminomethyl | NCc1ccccc1C(=O)O | NCc1[c]cccc1C(=O)O + [H] | 471 |
| dimethylamino | CN(C)c1ccccc1C(=O)O | CN(C)c1[c]cccc1C(=O)O + [H] | 471 |
| methylthio | CSc1ccccc1C(=O)O | CSc1[c]cccc1C(=O)O + [H] | 474 |
| trifluoromethyl | O=C(O)c1ccccc1C(F)(F)F | O=C(O)c1ccc[c]c1C(F)(F)F + [H] | 477 |
| formyl | O=Cc1ccccc1C(=O)O | O=Cc1[c]cccc1C(=O)O + [H] | 478 |
| methylsulfonyl | CS(=O)(=O)c1ccccc1C(=O)O | CS(=O)(=O)c1[c]cccc1C(=O)O + [H] | 481 |
| hydroxy | O=C(O)c1ccccc1O | O=C(O)c1ccc[c]c1O + [H] | 482 |